Bond lengths and angles, computed (isolated molecules, atoms numbered as in the SMILES, hydrogens last):

C=CC[C@H](N)C[N+](=O)[O-]

bond,length (Å)
C1=C2,1.332
C2-C3,1.495
C3-C4,1.538
C4-N5,1.454
C4-C6,1.524
C6-N7,1.493
N7=O8,1.220
N7-O9,1.225
C1-H10,1.080
C1-H11,1.082
C2-H12,1.086
C3-H13,1.094
C3-H14,1.093
C4-H15,1.094
N5-H16,1.013
N5-H17,1.012
C6-H18,1.084
C6-H19,1.086

angle,value (degrees)
C1-C2-C3,124.4
C2-C3-C4,111.1
C3-C4-N5,115.0
C3-C4-C6,111.5
N5-C4-C6,109.8
C4-C6-N7,110.6
C6-N7-O8,117.9
C6-N7-O9,117.1
O8-N7-O9,124.9

CC(=O)C[C@H](N)CC#N

bond,length (Å)
C1-C2,1.505
C2=O3,1.213
C2-C4,1.513
C4-C5,1.518
C5-N6,1.458
C5-C7,1.531
C7-C8,1.461
C8#N9,1.156
C1-H10,1.085
C1-H11,1.090
C1-H12,1.090
C4-H13,1.094
C4-H14,1.094
C5-H15,1.096
N6-H16,1.013
N6-H17,1.012
C7-H18,1.090
C7-H19,1.090

angle,value (degrees)
C1-C2-O3,121.9
C1-C2-C4,116.2
O3-C2-C4,121.9
C2-C4-C5,113.7
C4-C5-N6,109.4
C4-C5-C7,110.6
N6-C5-C7,107.3
C5-C7-C8,112.0
C7-C8-N9,177.8

CC(=O)C[C@H](N)CCl

bond,length (Å)
C1-C2,1.505
C2=O3,1.212
C2-C4,1.514
C4-C5,1.520
C5-N6,1.457
C5-C7,1.514
C7-Cl8,1.789
C1-H9,1.085
C1-H10,1.090
C1-H11,1.091
C4-H12,1.093
C4-H13,1.095
C5-H14,1.096
N6-H15,1.012
N6-H16,1.012
C7-H17,1.087
C7-H18,1.086

angle,value (degrees)
C1-C2-O3,121.9
C1-C2-C4,116.2
O3-C2-C4,121.9
C2-C4-C5,113.5
C4-C5-N6,109.1
C4-C5-C7,108.3
N6-C5-C7,109.4
C5-C7-Cl8,111.4